# Geometry, calculated (isolated molecules, Å, at the energy minimum)

22
C6H12BNO2
C -1.099 -0.040 -1.517
H 1.411 -1.190 -1.250
H 3.096 -0.536 0.257
C 1.883 0.468 1.789
C 1.115 -0.642 -0.360
H 0.845 0.765 1.919
H -0.487 -0.056 -2.410
B -2.231 1.012 -1.407
H 1.802 -1.183 2.981
N 2.285 -0.294 2.977
C -1.276 -1.384 -0.842
O -3.010 1.011 -0.287
H 2.471 1.387 1.781
H -1.912 1.898 -3.118
H 3.272 -0.513 2.925
H -0.844 -2.243 -1.334
O -2.498 1.953 -2.364
C -0.332 -0.397 -0.239
C 2.073 -0.264 0.494
H -2.211 -1.557 -0.332
H -0.680 0.103 0.652
H -3.673 1.703 -0.315

Structure: NC/C=C\[C@@H]1C[C@H]1B(O)O

21
C7H11NO2
C -1.371 -0.856 1.486
H -1.412 -1.649 2.215
H -0.339 -2.221 0.117
C -1.193 0.496 2.048
H -0.152 0.806 -0.538
H 1.746 2.155 -0.962
H 0.958 1.886 -2.353
H -2.805 -1.859 0.129
C -0.683 -1.196 0.159
H -2.540 -0.074 -0.197
H -0.754 1.367 3.636
H 3.236 0.329 -1.393
C 1.329 -0.562 -1.123
O -0.856 0.449 3.354
N 1.856 1.787 -1.898
C 0.185 -0.223 -0.529
H 1.652 -1.599 -1.098
C 2.245 0.388 -1.848
H 2.374 0.036 -2.874
O -1.316 1.538 1.452
C -2.162 -0.997 0.216

Structure: NC/C=C/[C@@H]1C[C@@H]1C(=O)O

19
C6H11NO
H 0.532 1.780 -1.586
H -0.133 0.230 2.929
N 1.556 0.030 1.622
H -1.196 0.767 -3.115
C -0.648 -0.918 1.208
C 0.340 0.716 -1.502
H -1.623 -1.741 -0.439
C 0.109 0.199 1.863
H 1.634 -0.022 -0.288
H -0.774 -1.830 1.780
O 1.451 -0.069 -1.245
H 1.855 -0.874 1.967
H -0.508 -0.881 -2.714
H -1.663 1.146 -0.684
H 2.080 0.726 2.138
H -0.183 1.153 1.428
C -1.122 -0.866 -0.040
C -1.005 0.320 -0.928
C -0.701 0.133 -2.396

Structure: NC/C=C\[C@@H]1C[C@@H]1O

21
C6H13NSi
H -1.467 -2.630 0.355
H 2.999 -1.613 -0.244
H -3.663 -1.891 0.966
H 3.359 1.244 0.215
H 0.149 0.315 1.053
H -2.769 2.038 -0.695
C -2.216 -0.120 -0.523
C 2.737 0.348 0.261
H 1.620 0.752 -1.591
C 0.261 0.514 -0.009
C -2.179 1.338 -0.124
H -2.790 -0.326 -1.419
H -1.741 -0.945 2.041
H 2.471 0.191 1.313
C 1.489 0.564 -0.530
H 4.385 -0.869 0.170
H -0.817 0.996 -1.818
H -2.099 1.565 0.931
N 3.513 -0.746 -0.327
C -0.975 0.729 -0.782
Si -2.267 -1.455 0.758

Structure: NC/C=C/[C@@H]1C[C@@H]1[SiH3]

21
C6H13NSi
H 2.277 -0.326 2.046
H 0.708 -1.974 -0.474
C 1.357 0.125 1.667
C 1.127 0.143 -0.838
H -1.498 1.666 -1.472
N 1.007 1.223 2.571
H 0.907 0.879 3.517
H 1.366 0.634 -1.774
H -3.482 0.580 -0.663
H -1.701 -1.805 -0.276
H 2.212 1.563 0.252
H 0.602 -0.666 1.621
Si -2.017 0.686 -0.499
C -0.591 -1.301 -2.107
H -1.749 1.183 0.869
C 1.605 0.666 0.295
H -0.585 -0.530 -2.865
H -0.709 -2.306 -2.481
C 0.284 -1.082 -0.917
C -1.231 -0.966 -0.776
H 0.110 1.608 2.305

Structure: NC/C=C\[C@@H]1C[C@@H]1[SiH3]

28
C12H15N
H -1.990 -1.162 1.505
C 2.724 -2.922 0.976
H -1.860 3.498 -1.312
C -1.557 1.738 -2.591
H 0.136 1.035 1.923
H -1.556 2.531 0.813
H -1.416 0.667 -2.458
C -1.687 -0.126 1.519
N -0.479 2.230 -3.455
C -1.653 2.434 -1.265
H -2.266 0.513 2.169
C 1.434 -3.128 0.500
H -0.528 -2.318 0.255
H 3.472 -3.696 0.874
C 0.470 -2.136 0.632
H 2.331 0.217 2.188
C 0.778 -0.917 1.241
C 2.077 -0.722 1.714
C -0.221 0.168 1.384
C -1.476 1.886 -0.058
H 1.175 -4.064 0.024
H -1.094 -0.199 -0.599
C 3.042 -1.714 1.584
H -0.628 3.208 -3.667
H -2.493 1.862 -3.138
H 0.400 2.182 -2.956
H 4.041 -1.542 1.959
C -1.175 0.477 0.240

Structure: NC/C=C\[C@@H]1C[C@H]1c1ccccc1